Reaction thermochemistry (calculated, isolated molecules, 298.15 K, from a machine-learned potential, ±0.6 kcal/mol)

| reaction | ΔH (kcal/mol) |
| --- | --- |
| OCc1cc(O)[nH]n1 ⇌ O=Cc1cc(O)[nH]n1 + hydrogen, [H][H] | 14.9 |
| OCc1cc(O)[nH]n1 + nitric acid, O[N+](=O)[O-] ⇌ O=[N+]([O-])c1c(CO)n[nH]c1O + water, O | -35.7 |
| OCc1cc(O)[nH]n1 + chlorine, ClCl ⇌ Oc1cc(C(O)Cl)n[nH]1 + hydrogen chloride, Cl | -33.4 |
| OCc1cc(O)[nH]n1 + methane, C ⇌ methanol, CO + Cc1cc(O)[nH]n1 | 4.8 |